# Proton affinity by substituent, calculated (isolated molecules, 298.15 K, ±0.5 kcal/mol)

substituent,molecule,product,proton affinity (kcal/mol)
mercapto,Cc1ncccc1S,Cc1[nH+]cccc1S,226.0
bromo,Cc1ncccc1Br,Cc1[nH+]cccc1Br,221.8
carbamoyl,Cc1ncccc1C(N)=O,Cc1[nH+]cccc1C(N)=O,224.9
dimethylamino,Cc1ncccc1N(C)C,Cc1[nH+]cccc1N(C)C,232.5
cyclopropyl,Cc1ncccc1C1CC1,Cc1[nH+]cccc1C1CC1,230.6
trifluoromethyl,Cc1ncccc1C(F)(F)F,Cc1[nH+]cccc1C(F)(F)F,218.1
ethyl,CCc1cccnc1C,CCc1ccc[nH+]c1C,230.4
acetoxy,CC(=O)Oc1cccnc1C,CC(=O)Oc1ccc[nH+]c1C,226.3
nitro,Cc1ncccc1[N+](=O)[O-],Cc1[nH+]cccc1[N+](=O)[O-],213.3
carboxy,Cc1ncccc1C(=O)O,Cc1[nH+]cccc1C(=O)O,222.8
fluoro,Cc1ncccc1F,Cc1[nH+]cccc1F,220.5
acetyl,CC(=O)c1cccnc1C,CC(=O)c1ccc[nH+]c1C,224.5